Isomers, computed (isolated molecules, 298.15 K)

C10H14O2 (±0.9 kJ/mol):

isomer	ΔH relative to the lowest isomer listed (kJ/mol)
C=C(CO/C=C\C=O)C1CCC1	11.1
C=C(CO/C=C/C=O)C1CCC1	0.0

C5H5Cl2FO3 (±0.9 kJ/mol):

isomer	ΔH relative to the lowest isomer listed (kJ/mol)
O=C(O)[C@H]1O[C@](F)(Cl)C[C@H]1Cl	4.6
O=C(O)[C@H]1O[C@@](F)(Cl)C[C@H]1Cl	2.8
O=C(O)[C@H]1O[C@](F)(Cl)C[C@@H]1Cl	2.1
O=C(O)[C@H]1O[C@@](F)(Cl)C[C@@H]1Cl	0.0

C12H15NO3 (±1.1 kJ/mol):

isomer	ΔH relative to the lowest isomer listed (kJ/mol)
COC(=O)C/N=C(/Cc1ccccc1)OC	11.8
COC(=O)C/N=C(\Cc1ccccc1)OC	0.0

C12H16N2O3S (±3 kJ/mol):

isomer	ΔH relative to the lowest isomer listed (kJ/mol)
CS(=O)(=O)[C@]1(O)[C@H]2CC[C@]21CNc1cccnc1	225.6
CS(=O)(=O)[C@H]1CCC[C@H](/N=N/c2ccccc2)O1	175.8
CC(=O)N[C@H]1C[C@@H]1CNS(=O)(=O)c1ccccc1	59.1
CC(=O)NCNS(=O)(=O)c1cccc(C2CC2)c1	50.6
CO[C@H]1CCN(C(=O)Oc2ccccc2N)CS1	0.0

C10H13N2O4P (±3 kJ/mol):

isomer	ΔH relative to the lowest isomer listed (kJ/mol)
CP(C)[C@H](Nc1ccc([N+](=O)[O-])cc1)C(=O)O	22.3
CP(C)N[C@H](C(=O)O)c1ccc([N+](=O)[O-])cc1	0.0

C18H22N2O3 (±1.4 kJ/mol):

isomer	ΔH relative to the lowest isomer listed (kJ/mol)
OCC[C@H]1[C@@H]2C[C@@H](Oc3cnn([C@H](O)c4ccccc4)c3)C[C@H]12	4.0
OCC[C@H]1[C@@H]2C[C@H](Oc3cnn([C@H](O)c4ccccc4)c3)C[C@H]12	0.0